## Vibrations, computed (gas phase, harmonic)

### CC(=O)Nc1oc(C(C)(C)C)cc1C(F)(F)F, C11H14F3NO2

Harmonic vibrations (cm^-1): 16, 25, 38, 50, 63, 69, 104, 122, 158, 200, 225, 257, 274, 279, 287, 301, 313, 327, 355, 392, 417, 424, 452, 472, 527, 561, 579, 593, 614, 655, 710, 712, 748, 818, 826, 855, 950, 951, 961, 969, 979, 1017, 1047, 1056, 1058, 1066, 1134, 1166, 1179, 1208, 1248, 1249, 1255, 1296, 1322, 1341, 1400, 1403, 1405, 1430, 1471, 1478, 1485, 1494, 1496, 1497, 1505, 1509, 1510, 1527, 1629, 1703, 1790, 3033, 3033, 3037, 3056, 3110, 3112, 3114, 3117, 3122, 3126, 3131, 3172, 3273, 3651
Zero-point energy: 151.7 kcal/mol
Entropy at 298.15 K (vibrations below 60 cm^-1 counted as 60): 571.6 J/(mol K)
Rotational constants (GHz): 0.535, 0.362, 0.243

### CC(=O)Nc1oc(C=O)cc1Br, C7H6BrNO3

Harmonic vibrations (cm^-1): 12, 68, 88, 89, 125, 198, 224, 231, 233, 285, 354, 389, 438, 540, 545, 579, 619, 646, 686, 735, 828, 850, 898, 978, 997, 1038, 1062, 1070, 1145, 1288, 1324, 1336, 1379, 1416, 1420, 1458, 1477, 1491, 1591, 1659, 1737, 1777, 2960, 3069, 3145, 3182, 3267, 3583
Zero-point energy: 77.9 kcal/mol
Entropy at 298.15 K (vibrations below 60 cm^-1 counted as 60): 460.6 J/(mol K)
Rotational constants (GHz): 0.724, 0.513, 0.301

### CC(=O)Nc1oc(O)cc1N(C)C, C8H12N2O3

Harmonic vibrations (cm^-1): 38, 42, 62, 84, 144, 173, 194, 209, 224, 253, 262, 296, 319, 356, 396, 425, 462, 517, 533, 572, 610, 622, 667, 688, 729, 756, 803, 893, 967, 1026, 1034, 1065, 1079, 1084, 1126, 1156, 1181, 1215, 1233, 1286, 1306, 1329, 1403, 1414, 1442, 1448, 1469, 1478, 1488, 1497, 1499, 1507, 1515, 1531, 1673, 1716, 1774, 2977, 2982, 3048, 3097, 3102, 3120, 3140, 3161, 3174, 3290, 3581, 3832
Zero-point energy: 126.9 kcal/mol
Entropy at 298.15 K (vibrations below 60 cm^-1 counted as 60): 486.4 J/(mol K)
Rotational constants (GHz): 0.953, 0.688, 0.458

### CC(=O)Oc1cc(C(=O)O)oc1C=O, C8H6O6

Harmonic vibrations (cm^-1): 54, 57, 62, 98, 116, 129, 132, 185, 204, 246, 299, 359, 379, 400, 477, 563, 565, 579, 616, 649, 663, 715, 776, 787, 797, 868, 902, 975, 1002, 1025, 1068, 1107, 1178, 1206, 1216, 1258, 1290, 1398, 1406, 1410, 1479, 1481, 1487, 1576, 1637, 1740, 1804, 1851, 2985, 3068, 3147, 3187, 3282, 3775
Zero-point energy: 85.4 kcal/mol
Entropy at 298.15 K (vibrations below 60 cm^-1 counted as 60): 482.6 J/(mol K)
Rotational constants (GHz): 1.571, 0.398, 0.340

### CC(=O)Oc1cc(C(F)(F)F)oc1C(C)=O, C9H7F3O4

Harmonic vibrations (cm^-1): 29, 47, 57, 68, 95, 107, 117, 122, 138, 171, 198, 272, 304, 314, 346, 404, 420, 472, 519, 544, 565, 576, 602, 626, 663, 686, 715, 754, 794, 853, 897, 949, 974, 1023, 1046, 1068, 1092, 1109, 1197, 1207, 1215, 1230, 1237, 1319, 1366, 1402, 1407, 1466, 1475, 1480, 1481, 1486, 1598, 1655, 1743, 1852, 3052, 3067, 3124, 3146, 3173, 3186, 3284
Zero-point energy: 96.6 kcal/mol
Entropy at 298.15 K (vibrations below 60 cm^-1 counted as 60): 530.7 J/(mol K)
Rotational constants (GHz): 0.953, 0.318, 0.263